Calculated electron affinities of radicals (gas phase, 298.15 K, ±0.5 kcal/mol)

radical	anion	electron affinity (kcal/mol)
[CH2]C(=O)OCN=CCC(N)=O	[CH2-]C(=O)OCN=CCC(N)=O	59.7
CC(=O)OCN=C[CH]C(N)=O	CC(=O)OCN=C[CH-]C(N)=O	59.2
CC(=O)OCN=CCC([NH])=O	CC(=O)OCN=CCC([NH-])=O	73.4
[CH2]C(=O)OCN=CCO	[CH2-]C(=O)OCN=CCO	48.3
CC(=O)OCN=CC[O]	CC(=O)OCN=CC[O-]	56.6
[CH2]C(=O)OCN=CCS	[CH2-]C(=O)OCN=CCS	48.5
CC(=O)OCN=CC[S]	CC(=O)OCN=CC[S-]	56.2
[CH2]C(=O)OCN=CCS(C)(=O)=O	[CH2-]C(=O)OCN=CCS(C)(=O)=O	57.7
CC(=O)OCN=C[CH]S(C)(=O)=O	CC(=O)OCN=C[CH-]S(C)(=O)=O	66.7
[CH2]S(=O)(=O)CC=NCOC(C)=O	[CH2-]S(=O)(=O)CC=NCOC(C)=O	56.0
[CH2]C(=O)OCN=CC[N+](=O)[O-]	[CH2-]C(=O)OCN=CC[N+](=O)[O-]	51.6
[CH2]C(=O)OCN=CCc1ccccc1	[CH2-]C(=O)OCN=CCc1ccccc1	46.8
CC(C)(C)CC=N[CH]C#N	CC(C)(C)CC=N[CH-]C#N	42.1